# Electron affinities of radicals, computed (isolated molecules, 298.15 K, ±0.5 kcal/mol)

radical: anion | electron affinity (kcal/mol)
CC(=O)COC(=O)[C](N)N(C)C: CC(=O)COC(=O)[C-](N)N(C)C | 31.2
O=C1CCCC[C]1S: O=C1CCCC[C-]1S | 37.4
CC(=O)COC(=O)C([NH])N(C)C: CC(=O)COC(=O)C([NH-])N(C)C | 39.5
CC(=O)[CH]OC(=O)C(N)N(C)C: CC(=O)[CH-]OC(=O)C(N)N(C)C | 48.5
[O]C1CCC=C1C1CCC1: [O-]C1CCC=C1C1CCC1 | 49.0
[CH2]C(=O)COC(=O)C(N)N(C)C: [CH2-]C(=O)COC(=O)C(N)N(C)C | 50.8
O=C1CCCCC1[S]: O=C1CCCCC1[S-] | 58.9